# Bond dissociation enthalpies, calculated (isolated molecules, 298.15 K, some bonds left out, from a machine-learned potential, ±0.6 kcal/mol)

## C=CCC(=O)c1cccc(C=C)c1

bond	radicals formed	bond dissociation enthalpy (kcal/mol)
C-C	C=CCC(=O)c1c[c]ccc1 + vinyl radical, [CH]=C	115.9
C-H	C=CCC(=O)c1c[c]cc(C=C)c1 + hydrogen atom, [H]	112.8
C-H	C=CCC(=O)c1cc[c]c(C=C)c1 + hydrogen atom, [H]	112.3
C-H	C=CCC(=O)c1[c]ccc(C=C)c1 + hydrogen atom, [H]	112.0
C-H	C=CCC(=O)c1[c]c(C=C)ccc1 + hydrogen atom, [H]	111.1
C-H	[CH]=CCC(=O)c1cccc(C=C)c1 + hydrogen atom, [H]	111.1
C-H	[CH]=Cc1cccc(C(=O)CC=C)c1 + hydrogen atom, [H]	110.9
C-H	C=[C]CC(=O)c1cccc(C=C)c1 + hydrogen atom, [H]	107.8
C-H	C=[C]c1cccc(C(=O)CC=C)c1 + hydrogen atom, [H]	103.4
C-C	C=CC[C]=O + C=Cc1c[c]ccc1	97.7
C-C	vinyl radical, [CH]=C + [CH2]C(=O)c1cccc(C=C)c1	94.4
C-H	C=C[CH]C(=O)c1cccc(C=C)c1 + hydrogen atom, [H]	80.7
C-C	allyl radical, [CH2]C=C + C=Cc1cccc([C]=O)c1	69.0

## C=CCC(=O)c1cccc(CC)c1

bond	radicals formed	bond dissociation enthalpy (kcal/mol)
C-H	C=CCC(=O)c1c[c]cc(CC)c1 + hydrogen atom, [H]	112.7
C-H	C=CCC(=O)c1cc[c]c(CC)c1 + hydrogen atom, [H]	112.7
C-H	C=CCC(=O)c1[c]ccc(CC)c1 + hydrogen atom, [H]	111.9
C-H	C=CCC(=O)c1[c]c(CC)ccc1 + hydrogen atom, [H]	111.5
C-H	[CH]=CCC(=O)c1cccc(CC)c1 + hydrogen atom, [H]	111.0
C-H	C=[C]CC(=O)c1cccc(CC)c1 + hydrogen atom, [H]	107.9
C-C	C=CCC(=O)c1c[c]ccc1 + ethyl radical, [CH2]C	102.5
C-H	[CH2]Cc1cccc(C(=O)CC=C)c1 + hydrogen atom, [H]	101.8
C-C	C=CC[C]=O + CCc1c[c]ccc1	97.8
C-C	vinyl radical, [CH]=C + [CH2]C(=O)c1cccc(CC)c1	94.5
C-H	C=CCC(=O)c1cccc([CH]C)c1 + hydrogen atom, [H]	87.6
C-H	C=C[CH]C(=O)c1cccc(CC)c1 + hydrogen atom, [H]	80.7
C-C	[CH2]c1cccc(C(=O)CC=C)c1 + methyl radical, [CH3]	77.8
C-C	allyl radical, [CH2]C=C + CCc1cccc([C]=O)c1	68.9

## C=CCC(=O)c1cccc(CN)c1

bond	radicals formed	bond dissociation enthalpy (kcal/mol)
C-H	C=CCC(=O)c1cc[c]c(CN)c1 + hydrogen atom, [H]	112.6
C-H	C=CCC(=O)c1c[c]cc(CN)c1 + hydrogen atom, [H]	112.6
C-H	C=CCC(=O)c1[c]ccc(CN)c1 + hydrogen atom, [H]	111.9
C-H	C=CCC(=O)c1[c]c(CN)ccc1 + hydrogen atom, [H]	111.8
C-H	[CH]=CCC(=O)c1cccc(CN)c1 + hydrogen atom, [H]	111.1
C-H	C=[C]CC(=O)c1cccc(CN)c1 + hydrogen atom, [H]	109.0
N-H	C=CCC(=O)c1cccc(C[NH])c1 + hydrogen atom, [H]	100.0
C-C	C=CC[C]=O + NCc1c[c]ccc1	98.1
C-C	C=CCC(=O)c1c[c]ccc1 + [CH2]N	95.6
C-C	vinyl radical, [CH]=C + [CH2]C(=O)c1cccc(CN)c1	94.5
C-H	C=C[CH]C(=O)c1cccc(CN)c1 + hydrogen atom, [H]	80.8
C-H	C=CCC(=O)c1cccc([CH]N)c1 + hydrogen atom, [H]	80.6
C-N	[CH2]c1cccc(C(=O)CC=C)c1 + amino radical, [NH2]	73.6
C-C	allyl radical, [CH2]C=C + NCc1cccc([C]=O)c1	68.9

## C=CCC(=O)c1cccc(CO)c1

bond	radicals formed	bond dissociation enthalpy (kcal/mol)
C-H	C=CCC(=O)c1cc[c]c(CO)c1 + hydrogen atom, [H]	112.7
C-H	C=CCC(=O)c1c[c]cc(CO)c1 + hydrogen atom, [H]	112.7
C-H	C=CCC(=O)c1[c]c(CO)ccc1 + hydrogen atom, [H]	111.9
C-H	C=CCC(=O)c1[c]ccc(CO)c1 + hydrogen atom, [H]	111.7
C-H	[CH]=CCC(=O)c1cccc(CO)c1 + hydrogen atom, [H]	110.9
C-H	C=[C]CC(=O)c1cccc(CO)c1 + hydrogen atom, [H]	107.8
O-H	C=CCC(=O)c1cccc(C[O])c1 + hydrogen atom, [H]	104.9
C-C	C=CCC(=O)c1c[c]ccc1 + [CH2]O	99.1
C-C	C=CC[C]=O + OCc1c[c]ccc1	97.6
C-C	vinyl radical, [CH]=C + [CH2]C(=O)c1cccc(CO)c1	94.2
C-H	C=CCC(=O)c1cccc([CH]O)c1 + hydrogen atom, [H]	82.9
C-O	[CH2]c1cccc(C(=O)CC=C)c1 + hydroxyl radical, [OH]	81.3
C-H	C=C[CH]C(=O)c1cccc(CO)c1 + hydrogen atom, [H]	80.5
C-C	allyl radical, [CH2]C=C + O=[C]c1cccc(CO)c1	68.9

## C=CCC(=O)c1cccc(Cc2ccccc2)c1

bond	radicals formed	bond dissociation enthalpy (kcal/mol)
C-H	C=CCC(=O)c1cccc(Cc2cc[c]cc2)c1 + hydrogen atom, [H]	113.0
C-H	C=CCC(=O)c1cc[c]c(Cc2ccccc2)c1 + hydrogen atom, [H]	112.7
C-H	C=CCC(=O)c1cccc(Cc2c[c]ccc2)c1 + hydrogen atom, [H]	112.6
C-H	C=CCC(=O)c1cccc(Cc2[c]cccc2)c1 + hydrogen atom, [H]	112.0
C-H	C=CCC(=O)c1[c]ccc(Cc2ccccc2)c1 + hydrogen atom, [H]	111.9
C-H	C=CCC(=O)c1c[c]cc(Cc2ccccc2)c1 + hydrogen atom, [H]	111.6
C-H	[CH]=CCC(=O)c1cccc(Cc2ccccc2)c1 + hydrogen atom, [H]	111.2
C-H	C=CCC(=O)c1[c]c(Cc2ccccc2)ccc1 + hydrogen atom, [H]	110.4
C-H	C=[C]CC(=O)c1cccc(Cc2ccccc2)c1 + hydrogen atom, [H]	109.3
C-C	C=CC[C]=O + [c]1cccc(Cc2ccccc2)c1	98.0
C-C	vinyl radical, [CH]=C + [CH2]C(=O)c1cccc(Cc2ccccc2)c1	94.4
C-C	C=CCC(=O)c1c[c]ccc1 + benzyl radical, [CH2]c1ccccc1	91.0
C-C	[CH2]c1cccc(C(=O)CC=C)c1 + phenyl radical, [c]1ccccc1	90.9
C-H	C=CCC(=O)c1cccc([CH]c2ccccc2)c1 + hydrogen atom, [H]	82.5
C-H	C=C[CH]C(=O)c1cccc(Cc2ccccc2)c1 + hydrogen atom, [H]	80.8
C-C	allyl radical, [CH2]C=C + O=[C]c1cccc(Cc2ccccc2)c1	69.1

## C=CCC(=O)c1cccc(Cl)c1

bond	radicals formed	bond dissociation enthalpy (kcal/mol)
C-H	C=CCC(=O)c1cc[c]c(Cl)c1 + hydrogen atom, [H]	114.6
C-H	C=CCC(=O)c1[c]c(Cl)ccc1 + hydrogen atom, [H]	113.4
C-H	C=CCC(=O)c1c[c]cc(Cl)c1 + hydrogen atom, [H]	112.9
C-H	C=CCC(=O)c1[c]ccc(Cl)c1 + hydrogen atom, [H]	112.7
C-H	[CH]=CCC(=O)c1cccc(Cl)c1 + hydrogen atom, [H]	111.2
C-H	C=[C]CC(=O)c1cccc(Cl)c1 + hydrogen atom, [H]	108.1
C-C	C=CC[C]=O + Clc1c[c]ccc1	97.4
C-Cl	C=CCC(=O)c1c[c]ccc1 + chlorine atom, [Cl]	96.5
C-C	vinyl radical, [CH]=C + [CH2]C(=O)c1cccc(Cl)c1	94.4
C-H	C=C[CH]C(=O)c1cccc(Cl)c1 + hydrogen atom, [H]	80.6
C-C	allyl radical, [CH2]C=C + O=[C]c1cccc(Cl)c1	69.4

## C=CCC(=O)c1cccc(NC(C)=O)c1

bond	radicals formed	bond dissociation enthalpy (kcal/mol)
C-H	C=CCC(=O)c1cc[c]c(NC(C)=O)c1 + hydrogen atom, [H]	113.1
C-H	C=CCC(=O)c1[c]ccc(NC(C)=O)c1 + hydrogen atom, [H]	112.5
C-H	C=CCC(=O)c1[c]c(NC(C)=O)ccc1 + hydrogen atom, [H]	111.3
C-H	[CH]=CCC(=O)c1cccc(NC(C)=O)c1 + hydrogen atom, [H]	111.1
C-N	C=CCC(=O)c1c[c]ccc1 + CC([NH])=O	110.3
C-H	C=[C]CC(=O)c1cccc(NC(C)=O)c1 + hydrogen atom, [H]	108.0
C-C	C=CC[C]=O + CC(=O)Nc1c[c]ccc1	98.4
C-H	[CH2]C(=O)Nc1cccc(C(=O)CC=C)c1 + hydrogen atom, [H]	98.0
N-H	C=CCC(=O)c1cccc([N]C(C)=O)c1 + hydrogen atom, [H]	96.9
C-C	vinyl radical, [CH]=C + [CH2]C(=O)c1cccc(NC(C)=O)c1	94.4
C-C	C=CCC(=O)c1cccc(N[C]=O)c1 + methyl radical, [CH3]	88.3
C-N	C=CCC(=O)c1cccc([NH])c1 + acetyl radical, C[C]=O	83.8
C-H	C=C[CH]C(=O)c1cccc(NC(C)=O)c1 + hydrogen atom, [H]	80.6
C-C	allyl radical, [CH2]C=C + CC(=O)Nc1cccc([C]=O)c1	69.5

## C=CCC(=O)c1cccc(O)c1

bond	radicals formed	bond dissociation enthalpy (kcal/mol)
C-H	C=CCC(=O)c1cc[c]c(O)c1 + hydrogen atom, [H]	114.2
C-H	C=CCC(=O)c1[c]c(O)ccc1 + hydrogen atom, [H]	113.2
C-H	C=CCC(=O)c1c[c]cc(O)c1 + hydrogen atom, [H]	112.9
C-H	C=CCC(=O)c1[c]ccc(O)c1 + hydrogen atom, [H]	112.8
C-O	C=CCC(=O)c1c[c]ccc1 + hydroxyl radical, [OH]	112.0
C-H	[CH]=CCC(=O)c1cccc(O)c1 + hydrogen atom, [H]	111.1
C-H	C=[C]CC(=O)c1cccc(O)c1 + hydrogen atom, [H]	108.8
C-C	C=CC[C]=O + Oc1c[c]ccc1	98.2
C-C	vinyl radical, [CH]=C + [CH2]C(=O)c1cccc(O)c1	94.4
O-H	C=CCC(=O)c1cccc([O])c1 + hydrogen atom, [H]	88.8
C-H	C=C[CH]C(=O)c1cccc(O)c1 + hydrogen atom, [H]	81.5
C-C	allyl radical, [CH2]C=C + O=[C]c1cccc(O)c1	69.4